Calculated positions (Å), molecules relaxed and distorted. Atoms in the order of the SMILES, hydrogens last

## COC(=O)N(S)C(=O)O

Relaxed:
atom	x (Å)	y (Å)	z (Å)
C1	0.971	2.271	-0.670
O2	1.033	0.937	-0.138
C3	-0.122	0.289	-0.134
O4	-1.171	0.763	-0.540
N5	0.015	-0.974	0.383
S6	1.592	-1.488	0.913
C7	-1.066	-1.896	0.501
O8	-0.884	-2.989	0.960
O9	-2.235	-1.461	0.081
H10	1.985	2.646	-0.604
H11	0.294	2.876	-0.075
H12	0.631	2.244	-1.700
H13	1.094	-2.680	1.275
H14	-2.137	-0.537	-0.251

246.1 kJ/mol higher:
atom	x (Å)	y (Å)	z (Å)
C1	1.009	2.362	-0.679
O2	1.065	0.994	-0.176
C3	-0.083	0.307	-0.207
O4	-1.207	0.722	-0.584
N5	0.034	-1.041	0.430
S6	1.610	-1.550	0.915
C7	-1.135	-1.782	0.549
O8	-0.809	-2.971	1.045
O9	-2.277	-1.334	0.029
H10	2.062	2.694	-0.438
H11	0.338	2.778	-0.222
H12	0.556	2.280	-1.662
H13	0.996	-2.673	1.388
H14	-2.220	-0.473	-0.203

## N#Cc1ccc(C(=O)CCC(=O)C(F)(F)F)cc1

Relaxed:
atom	x (Å)	y (Å)	z (Å)
N1	5.561	-0.489	3.374
C2	4.612	-0.352	2.724
C3	3.435	-0.180	1.921
C4	3.485	-0.439	0.548
C5	2.345	-0.274	-0.219
C6	1.152	0.146	0.371
C7	-0.048	0.307	-0.505
O8	0.029	0.117	-1.700
C9	-1.361	0.720	0.129
C10	-2.477	0.745	-0.894
C11	-2.800	-0.643	-1.382
O12	-2.446	-1.659	-0.848
C13	-3.690	-0.709	-2.640
F14	-4.001	-1.948	-2.964
F15	-3.073	-0.138	-3.676
F16	-4.825	-0.030	-2.419
C17	1.111	0.402	1.741
C18	2.248	0.242	2.519
H19	4.411	-0.767	0.100
H20	2.358	-0.469	-1.281
H21	-1.596	0.023	0.935
H22	-1.237	1.706	0.582
H23	-3.392	1.157	-0.461
H24	-2.220	1.365	-1.751
H25	0.194	0.727	2.213
H26	2.223	0.439	3.581

14.1 kJ/mol higher:
atom	x (Å)	y (Å)	z (Å)
N1	5.561	-0.489	3.374
C2	4.612	-0.352	2.724
C3	3.435	-0.180	1.921
C4	3.485	-0.439	0.548
C5	2.345	-0.274	-0.219
C6	1.152	0.146	0.371
C7	-0.048	0.307	-0.505
O8	0.029	0.117	-1.700
C9	-1.361	0.720	0.129
C10	-2.477	0.745	-0.894
C11	-2.800	-0.643	-1.382
O12	-2.446	-1.659	-0.848
C13	-3.690	-0.709	-2.640
F14	-4.001	-1.948	-2.964
F15	-3.073	-0.138	-3.676
F16	-4.825	-0.030	-2.419
C17	1.111	0.402	1.741
C18	2.248	0.242	2.519
H19	4.411	-0.767	0.100
H20	2.358	-0.469	-1.281
H21	-1.596	0.023	0.935
H22	-1.247	1.627	0.546
H23	-3.392	1.157	-0.461
H24	-2.220	1.365	-1.751
H25	0.194	0.727	2.213
H26	2.223	0.439	3.581

## C#CC[C@@H](S)C(=O)O

Relaxed:
atom	x (Å)	y (Å)	z (Å)
C1	2.428	-1.417	-0.124
C2	1.226	-1.341	-0.157
C3	-0.226	-1.191	-0.209
C4	-0.620	0.245	-0.548
S5	-2.412	0.432	-0.784
C6	-0.191	1.196	0.544
O7	-0.311	0.972	1.719
O8	0.317	2.337	0.053
H9	3.487	-1.498	-0.089
H10	-0.648	-1.857	-0.961
H11	-0.659	-1.456	0.756
H12	-0.175	0.555	-1.491
H13	-2.733	0.125	0.479
H14	0.521	2.897	0.813

89.2 kJ/mol higher:
atom	x (Å)	y (Å)	z (Å)
C1	2.480	-1.417	-0.067
C2	1.179	-1.336	-0.163
C3	-0.210	-1.251	-0.236
C4	-0.605	0.252	-0.499
S5	-2.394	0.480	-0.824
C6	-0.198	1.230	0.526
O7	-0.352	0.933	1.687
O8	0.315	2.384	0.003
H9	3.511	-1.424	-0.098
H10	-0.646	-1.881	-0.965
H11	-0.627	-1.379	0.784
H12	-0.165	0.520	-1.456
H13	-2.787	0.062	0.441
H14	0.473	2.854	0.807

## C=C(/C=C\O)[Si](C)(C)C

20.5 kJ/mol higher:
atom	x (Å)	y (Å)	z (Å)
C1	1.364	1.537	0.546
C2	0.786	0.557	-0.176
C3	1.507	-0.120	-1.269
C4	2.741	-0.634	-1.162
O5	3.496	-0.550	-0.008
Si6	-0.963	-0.026	0.194
C7	-1.996	0.192	-1.349
C8	-1.683	0.978	1.592
C9	-0.900	-1.834	0.654
H10	0.847	2.012	1.369
H11	2.351	1.918	0.307
H12	0.987	-0.307	-2.200
H13	3.208	-1.177	-1.969
H14	3.047	-0.134	0.635
H15	-3.019	-0.146	-1.176
H16	-2.034	1.238	-1.653
H17	-1.594	-0.386	-2.183
H18	-1.704	2.043	1.352
H19	-2.710	0.663	1.788
H20	-1.116	0.848	2.514
H21	-1.902	-2.234	0.814
H22	-0.327	-1.985	1.571
H23	-0.425	-2.417	-0.134

Relaxed:
atom	x (Å)	y (Å)	z (Å)
C1	1.364	1.537	0.546
C2	0.786	0.557	-0.176
C3	1.507	-0.120	-1.269
C4	2.741	-0.634	-1.162
O5	3.536	-0.586	-0.064
Si6	-0.963	-0.026	0.194
C7	-1.996	0.192	-1.349
C8	-1.683	0.978	1.592
C9	-0.900	-1.834	0.654
H10	0.847	2.012	1.369
H11	2.351	1.918	0.307
H12	0.987	-0.307	-2.200
H13	3.208	-1.177	-1.969
H14	3.047	-0.134	0.635
H15	-3.019	-0.146	-1.176
H16	-2.034	1.238	-1.653
H17	-1.594	-0.386	-2.183
H18	-1.704	2.043	1.352
H19	-2.710	0.663	1.788
H20	-1.116	0.848	2.514
H21	-1.902	-2.234	0.814
H22	-0.327	-1.985	1.571
H23	-0.425	-2.417	-0.134